Tautomeric equilibria, computed (isolated molecules, 298.15 K, ±0.018 eV)

tautomer A: tautomer B, ΔH (A to B) (eV), ΔG (A to B) (eV)
NCCNC(=O)C(N)F: NCCN=C(O)C(N)F, 0.409, 0.446
NCCNC(=O)C(N)F: N=C(F)C(O)NCCN, 0.805, 0.805
NCCNC(=O)C(N)F: NCCNC(O)=C(N)F, 1.178, 1.192